Tautomeric equilibria (computed, isolated molecules, 298.15 K, ±0.013 to 0.03 eV)

| tautomer A | tautomer B | ΔH (A to B) (eV) | ΔG (A to B) (eV) | B at equilibrium (%) |
| --- | --- | --- | --- | --- |
| CC(=O)NCC(=O)CC(C)C | CC(O)=NCC(=O)CC(C)C | 0.586 | 0.661 | <1 |
| CC(=O)NCC(=O)CC(C)C | CC(O)=NC=C(O)CC(C)C | 0.723 | 0.754 | <1 |
| CC(=O)NCC(=O)CC(C)C | CC(=O)NCC(O)=CC(C)C | 0.389 | 0.424 | <1 |
| CC(=O)NCC(=O)CC(C)C | C=C(O)NCC(=O)CC(C)C | 1.095 | 1.132 | <1 |
| O=C(O)C1C(=O)NC(=O)C1c1cccs1 | O=C(O)C1=C(O)NC(=O)C1c1cccs1 | 0.315 | 0.312 | <1 |
| O=C(O)C1C(=O)NC(=O)C1c1cccs1 | O=C(O)C1C(=O)N=C(O)C1c1cccs1 | 0.617 | 0.623 | <1 |
| O=C(O)C1C(=O)NC(=O)C1c1cccs1 | O=C1N=C(O)C(c2cccs2)C1=C(O)O | 0.994 | 1.005 | <1 |
| O=C(O)C1C(=O)NC(=O)C1c1cccs1 | O=C1N=C(O)C(=C(O)O)C1c1cccs1 | 1.256 | 1.257 | <1 |
| CC(=O)Oc1coc(-c2ccccc2)n1 | C=C(O)Oc1coc(-c2ccccc2)n1 | 1.118 | 1.149 | <1 |
| O=CC1CCNC1 | OC=C1CCNC1 | 0.331 | 0.343 | <1 |
| NCCNC(=O)OCc1ccccc1 | NCCN=C(O)OCc1ccccc1 | 0.741 | 0.774 | <1 |
| COCCSSCC(N)=O | COCCSSCC(=N)O | 0.524 | 0.502 | <1 |
| COCCSSCC(N)=O | COCCSSC=C(N)O | 0.653 | 0.644 | <1 |
| CC(C)C1CCC(C(=O)O)C(C2CC2)C1 | CC(C)C1CCC(=C(O)O)C(C2CC2)C1 | 1.138 | 1.153 | <1 |
| CC(=O)NN1CCOC(N)C1 | CC(O)=NN1CCOC(N)C1 | 0.183 | 0.217 | <1 |
| CC(=O)NN1CCOC(N)C1 | C=C(O)NN1CCOC(N)C1 | 0.925 | 0.967 | <1 |
| CC(=O)Nc1ccc(CO)nn1 | C=C(O)N=c1ccc(CO)n[nH]1 | 1.250 | 1.286 | <1 |
| CC(=O)Nc1ccc(CO)nn1 | CC(=O)N=c1ccc(CO)n[nH]1 | 0.213 | 0.233 | <1 |
| CC(=O)Nc1ccc(CO)nn1 | C=C(O)Nc1ccc(CO)nn1 | 0.971 | 1.005 | <1 |
| CC(=O)Nc1ccc(CO)nn1 | CC(O)=Nc1ccc(CO)nn1 | 0.232 | 0.270 | <1 |
| CC(=S)OCS | C=C(S)OCS | 0.700 | 0.690 | <1 |
| CC1CC(C(C)(C)C)CCC1=O | CC1CC(C(C)(C)C)CC=C1O | 0.436 | 0.447 | <1 |
| CC1CC(C(C)(C)C)CCC1=O | CC1=C(O)CCC(C(C)(C)C)C1 | 0.388 | 0.377 | <1 |
| CC(=O)Oc1cc(C)[nH]n1 | C=C(O)Oc1cc(C)n[nH]1 | 1.206 | 1.237 | <1 |
| CC(=O)Oc1cc(C)[nH]n1 | C=C(O)Oc1cc(C)[nH]n1 | 0.989 | 1.026 | <1 |